**Calculated binding of pairs of molecules (isolated molecules, best geometry found, against the relaxed molecules far apart, ±0.004 eV)**

pair                                                 energy gained on contact (eV)  closest contact
OC=O with [SiH4]                                     0.106                          H···H 1.98 Å
C/C=C/[S@@](C)=O with ethylene (C=C)                 0.124                          O···H 2.37 Å
CC[C@@H]1CCO1 with pyridine (c1ccncc1)               0.207                          O···H 2.35 Å
C=CC[P@@H]C with pyrrole (c1cc[nH]c1)                0.224                          H···N 2.66 Å
O=C=CCC=O with furan (c1ccoc1)                       0.226                          H···C 2.69 Å
O[C@@H]1CN1 with acetone (CC(C)=O)                   0.346                          H···O 1.86 Å
N#CCO with methanol (CO)                             0.419                          H···O 1.85 Å
acetate (CC(=O)[O-]) with dimethyl disulfide (CSSC)  0.662                          O···H 2.08 Å